# Enthalpies of isomers (calculated, gas phase, 298.15 K)

## C8H13F3N4O4S2 (±0.013 eV)

isomer: ΔH relative to the lowest isomer listed (eV)
NN[C@@]1(C(N)=O)SC[C@@H](C=O)C[C@@]1(F)S(=O)(=O)NC(F)F: 0.000
NN[C@@]1(C(N)=O)SC[C@H](C=O)C[C@]1(F)S(=O)(=O)NC(F)F: 0.014
NN[C@@]1(C(N)=O)SC[C@@H](C=O)C[C@]1(F)S(=O)(=O)NC(F)F: 0.059
NN[C@@]1(C(N)=O)SC[C@H](C=O)C[C@@]1(F)S(=O)(=O)NC(F)F: 0.150

## C10H9NO (±0.02 eV)

Cc1ccc2ccc(O)cc2n1: 0.000
Cc1ccc2c(C=O)c[nH]c2c1: 0.232
COc1ccc2ccccc2n1: 0.285
OCc1ccc2cccnc2c1: 0.424
C=Cc1c[nH]c2cc(O)ccc12: 0.778

## C13H20N2 (±0.011 eV)

CN(C)CN(C)/C=C/Cc1ccccc1: 0.000
CN(C)CN(C)/C=C\Cc1ccccc1: 0.208